# Conformers of O=C1O[C@H](C2CC2)C[C@H]1F (calculated, gas phase, atoms numbered as in the SMILES, hydrogens last, from a machine-learned potential, ±0.1 kcal/mol)

conformer,shape,energy above the lowest (kcal/mol)
1,O3-C4-C5-C6 153°,0.00
2,O3-C4-C5-C6 37°,0.54
3,O3-C4-C5-C6 -76°,1.21
4,O3-C4-C5-C6 -97°,1.63